# Bond strengths (calculated, isolated molecules, 298.15 K, machine-learned potential, ±1.8 kJ/mol)

## CC(CO)C1CO1

{"bond": "O-H", "radicals_formed": "CC(C[O])C1CO1 + hydrogen atom, [H]", "bond_dissociation_enthalpy_kj_per_mol": 443.1}
{"bond": "C-H", "radicals_formed": "CC(CO)C1[CH]O1 + hydrogen atom, [H]", "bond_dissociation_enthalpy_kj_per_mol": 434.3}
{"bond": "C-H", "radicals_formed": "CC(CO)[C]1CO1 + hydrogen atom, [H]", "bond_dissociation_enthalpy_kj_per_mol": 429.3}
{"bond": "C-H", "radicals_formed": "[CH2]C(CO)C1CO1 + hydrogen atom, [H]", "bond_dissociation_enthalpy_kj_per_mol": 426.8}
{"bond": "C-C", "radicals_formed": "C[CH]CO + [CH]1CO1", "bond_dissociation_enthalpy_kj_per_mol": 403.8}
{"bond": "C-H", "radicals_formed": "C[C](CO)C1CO1 + hydrogen atom, [H]", "bond_dissociation_enthalpy_kj_per_mol": 400.0}
{"bond": "C-O", "radicals_formed": "[CH2]C(C)C1CO1 + hydroxyl radical, [OH]", "bond_dissociation_enthalpy_kj_per_mol": 399.6}
{"bond": "C-H", "radicals_formed": "CC([CH]O)C1CO1 + hydrogen atom, [H]", "bond_dissociation_enthalpy_kj_per_mol": 389.6}
{"bond": "C-C", "radicals_formed": "methyl radical, [CH3] + OC[CH]C1CO1", "bond_dissociation_enthalpy_kj_per_mol": 370.6}
{"bond": "C-C", "radicals_formed": "C[CH]C1CO1 + [CH2]O", "bond_dissociation_enthalpy_kj_per_mol": 352.6}

## CC(CO)CC(=O)O

{"bond": "C-O", "radicals_formed": "CC(CO)C[C]=O + hydroxyl radical, [OH]", "bond_dissociation_enthalpy_kj_per_mol": 460.9}
{"bond": "O-H", "radicals_formed": "CC(CO)CC([O])=O + hydrogen atom, [H]", "bond_dissociation_enthalpy_kj_per_mol": 460.6}
{"bond": "O-H", "radicals_formed": "CC(C[O])CC(=O)O + hydrogen atom, [H]", "bond_dissociation_enthalpy_kj_per_mol": 439.6}
{"bond": "C-H", "radicals_formed": "[CH2]C(CO)CC(=O)O + hydrogen atom, [H]", "bond_dissociation_enthalpy_kj_per_mol": 427.5}
{"bond": "C-H", "radicals_formed": "C[C](CO)CC(=O)O + hydrogen atom, [H]", "bond_dissociation_enthalpy_kj_per_mol": 406.7}
{"bond": "C-O", "radicals_formed": "[CH2]C(C)CC(=O)O + hydroxyl radical, [OH]", "bond_dissociation_enthalpy_kj_per_mol": 400.5}
{"bond": "C-H", "radicals_formed": "CC([CH]C(=O)O)CO + hydrogen atom, [H]", "bond_dissociation_enthalpy_kj_per_mol": 400.3}
{"bond": "C-C", "radicals_formed": "[CH2]C(C)CO + O=[C]O", "bond_dissociation_enthalpy_kj_per_mol": 394.2}
{"bond": "C-H", "radicals_formed": "CC([CH]O)CC(=O)O + hydrogen atom, [H]", "bond_dissociation_enthalpy_kj_per_mol": 390.7}
{"bond": "C-C", "radicals_formed": "methyl radical, [CH3] + O=C(O)C[CH]CO", "bond_dissociation_enthalpy_kj_per_mol": 371.7}
{"bond": "C-C", "radicals_formed": "C[CH]CC(=O)O + [CH2]O", "bond_dissociation_enthalpy_kj_per_mol": 362.3}
{"bond": "C-C", "radicals_formed": "C[CH]CO + [CH2]C(=O)O", "bond_dissociation_enthalpy_kj_per_mol": 361.0}

## CC(CO)CC=O

{"bond": "O-H", "radicals_formed": "CC(C[O])CC=O + hydrogen atom, [H]", "bond_dissociation_enthalpy_kj_per_mol": 438.7}
{"bond": "C-H", "radicals_formed": "[CH2]C(CO)CC=O + hydrogen atom, [H]", "bond_dissociation_enthalpy_kj_per_mol": 427.4}
{"bond": "C-H", "radicals_formed": "C[C](CO)CC=O + hydrogen atom, [H]", "bond_dissociation_enthalpy_kj_per_mol": 405.3}
{"bond": "C-O", "radicals_formed": "[CH2]C(C)CC=O + hydroxyl radical, [OH]", "bond_dissociation_enthalpy_kj_per_mol": 399.6}
{"bond": "C-H", "radicals_formed": "CC([CH]O)CC=O + hydrogen atom, [H]", "bond_dissociation_enthalpy_kj_per_mol": 392.4}
{"bond": "C-H", "radicals_formed": "CC([CH]C=O)CO + hydrogen atom, [H]", "bond_dissociation_enthalpy_kj_per_mol": 379.6}
{"bond": "C-H", "radicals_formed": "CC(CO)C[C]=O + hydrogen atom, [H]", "bond_dissociation_enthalpy_kj_per_mol": 375.9}
{"bond": "C-C", "radicals_formed": "methyl radical, [CH3] + O=CC[CH]CO", "bond_dissociation_enthalpy_kj_per_mol": 370.1}
{"bond": "C-C", "radicals_formed": "C[CH]CC=O + [CH2]O", "bond_dissociation_enthalpy_kj_per_mol": 361.0}
{"bond": "C-C", "radicals_formed": "[CH2]C(C)CO + formyl radical, [CH]=O", "bond_dissociation_enthalpy_kj_per_mol": 354.4}
{"bond": "C-C", "radicals_formed": "C[CH]CO + [CH2]C=O", "bond_dissociation_enthalpy_kj_per_mol": 346.5}